Geometry, calculated (isolated molecules, Å, at the energy minimum)

22
C7H12FNO
H 2.202 0.474 -0.851
H 0.223 0.976 -2.443
C -1.923 -0.067 -0.508
F -2.751 -1.140 -0.695
H -0.296 -1.352 -1.153
H 1.181 1.318 1.860
H -0.711 -1.193 1.858
C 0.565 -0.167 0.428
H 1.001 -1.191 2.281
N -0.451 0.698 -1.750
H 0.409 -2.257 1.005
H -0.550 1.329 1.560
H 0.556 2.005 0.360
H -2.184 0.422 0.427
C -1.808 0.881 -1.723
O -2.571 1.516 -2.396
H 2.715 -0.240 0.674
H 2.111 -1.278 -0.620
C 0.298 -1.268 1.452
C 1.981 -0.313 -0.129
C -0.419 -0.355 -0.721
C 0.423 1.203 1.085

Structure: CC(C)(C)[C@@H]1NC(=O)[C@H]1F

26
C12H12O2
C 2.100 -3.177 0.173
H -2.821 2.284 1.000
C -0.892 1.924 0.159
H -0.115 -0.044 -1.291
H 2.994 -3.386 -0.393
C -0.798 4.650 -0.371
C 0.260 -1.383 0.322
H -2.745 4.723 0.536
H 0.108 -1.562 1.377
H 0.857 -4.483 -1.141
H -0.760 5.710 -0.577
O -1.003 0.594 0.477
C 0.233 2.465 -0.452
C 1.021 -2.368 -0.462
H 1.167 -2.109 -1.503
H 1.142 4.254 -1.194
C -1.912 4.094 0.255
H 1.079 1.839 -0.694
C -0.100 -4.340 0.801
H -0.836 -5.096 0.480
C -0.236 -0.284 -0.241
H 2.222 -3.060 1.240
C 0.836 -3.882 -0.244
C 0.268 3.832 -0.719
C -1.965 2.734 0.519
O -0.105 -3.931 1.941

Structure: O=C[C@@H]1C[C@@H]1/C=C/Oc1ccccc1

26
C12H12O2
C 1.093 3.586 -0.536
C -0.313 0.143 -0.014
C -0.101 1.439 0.199
H -1.587 4.746 -2.461
C -0.618 4.240 -2.313
C 0.778 -2.412 0.384
H -1.084 3.967 -0.195
C 1.111 -3.764 0.456
H 1.820 3.926 -1.259
O 0.152 4.109 -3.239
C -0.350 3.735 -0.953
H 0.523 1.923 -1.836
C -1.227 -2.864 1.659
H 0.559 -5.707 1.180
H -0.251 1.838 1.195
H 1.437 -1.713 -0.109
C -0.877 -4.204 1.730
H 2.025 -4.106 -0.008
C -0.398 -1.974 0.982
H 1.320 3.772 0.503
C 0.320 2.360 -0.867
C 0.291 -4.662 1.125
O -0.794 -0.660 0.984
H -2.131 -2.490 2.116
H -0.178 -0.333 -0.978
H -1.521 -4.894 2.256

Structure: O=C[C@@H]1C[C@H]1/C=C/Oc1ccccc1

25
C10H11F3O
C 0.727 -0.691 -1.398
H -1.263 1.711 3.398
H 2.537 0.795 -0.013
H 0.465 0.271 2.253
C -0.504 0.500 1.820
H -0.459 2.605 2.137
H 3.924 -0.426 -0.062
H -0.983 -2.466 0.723
C -1.034 -0.338 0.931
H -4.433 2.514 0.733
H 2.511 -1.978 -1.335
C 0.540 -0.681 -2.906
H 0.462 0.312 -1.049
C -0.360 -1.601 0.499
C -2.433 2.072 1.703
H -1.995 -0.117 0.482
H 0.597 -1.720 1.014
F -0.715 -0.386 -3.241
C -1.142 1.771 2.314
F 1.333 0.243 -3.460
C 2.144 -1.007 -1.025
F 0.844 -1.856 -3.458
C -3.496 2.303 1.185
O -0.177 -1.658 -0.914
C 2.909 -0.171 -0.327

Structure: C#CC/C=C/CO[C@@H](C=C)C(F)(F)F